Acidities (computed, gas phase, 298.15 K, ±0.6 kcal/mol)

O=C(OCC(F)(F)F)c1cccc(O)c1:

ion formed	atom	deprotonation enthalpy (kcal/mol)
O=C(OCC(F)(F)F)c1cccc([O-])c1	O	339.3

O=C(OCC(F)(F)F)c1cccc(S)c1:

ion formed	atom	deprotonation enthalpy (kcal/mol)
O=C(OCC(F)(F)F)c1cccc([S-])c1	S	331.7